Vibrations, computed (isolated molecules, harmonic)

N#CCC(N)N, C3H7N3:

Vibrational wavenumbers, cm⁻¹: 98, 150, 263, 299, 368, 375, 423, 504, 552, 851, 868, 884, 942, 988, 1070, 1120, 1189, 1254, 1287, 1334, 1386, 1460, 1468, 1660, 1666, 2296, 3015, 3074, 3137, 3490, 3500, 3579, 3591
Zero-point energy: 288 kJ/mol
Entropy at 298.15 K (vibrations below 60 cm^-1 counted as 60): 336.4 J/(mol K)
Rotational constants (GHz): 8.199, 2.193, 1.844

ONc1snnc1C#Cc1ncnc2c1sc1ccccc12, C14H7N5OS2:

Vibrational wavenumbers, cm⁻¹: 13, 20, 31, 64, 78, 110, 114, 159, 182, 204, 216, 249, 261, 276, 320, 351, 366, 410, 423, 431, 453, 492, 502, 504, 532, 538, 558, 568, 592, 623, 650, 652, 686, 699, 721, 744, 764, 795, 812, 814, 826, 880, 909, 970, 976, 1002, 1022, 1037, 1070, 1084, 1094, 1134, 1161, 1182, 1222, 1232, 1275, 1281, 1322, 1342, 1347, 1380, 1397, 1436, 1453, 1473, 1483, 1506, 1545, 1568, 1586, 1610, 1647, 2280, 3187, 3197, 3197, 3205, 3213, 3503, 3808
Zero-point energy: 503 kJ/mol
Entropy at 298.15 K (vibrations below 60 cm^-1 counted as 60): 573.5 J/(mol K)
Rotational constants (GHz): 0.632, 0.100, 0.086

C=C(CO/C=C/CF)c1ccco1, C10H11FO2:

Vibrational wavenumbers, cm⁻¹: 28, 47, 54, 101, 113, 126, 174, 205, 245, 307, 340, 377, 461, 503, 575, 600, 604, 656, 715, 747, 759, 821, 826, 881, 899, 928, 934, 959, 971, 987, 1016, 1020, 1029, 1041, 1109, 1148, 1164, 1207, 1241, 1258, 1269, 1274, 1315, 1359, 1372, 1405, 1416, 1436, 1454, 1515, 1518, 1534, 1610, 1691, 1704, 3015, 3059, 3076, 3112, 3162, 3190, 3208, 3258, 3261, 3271, 3293
Zero-point energy: 502 kJ/mol
Entropy at 298.15 K (vibrations below 60 cm^-1 counted as 60): 470.2 J/(mol K)
Rotational constants (GHz): 2.086, 0.301, 0.271

F[N@@]1C[C@@H]1[C@@H]1CO1, C4H6FNO:

Vibrational wavenumbers, cm⁻¹: 62, 163, 212, 361, 399, 442, 508, 799, 806, 857, 883, 924, 952, 986, 1068, 1100, 1113, 1155, 1162, 1172, 1221, 1236, 1288, 1337, 1474, 1499, 1542, 3118, 3143, 3150, 3197, 3216, 3257
Zero-point energy: 262 kJ/mol
Entropy at 298.15 K (vibrations below 60 cm^-1 counted as 60): 340.3 J/(mol K)
Rotational constants (GHz): 7.032, 1.544, 1.385

F[N@@]1C[C@@H]1[C@H]1CO1, C4H6FNO:

Vibrational wavenumbers, cm⁻¹: 45, 179, 220, 333, 429, 488, 556, 777, 803, 848, 879, 918, 949, 1025, 1046, 1089, 1111, 1117, 1158, 1164, 1178, 1237, 1307, 1420, 1451, 1491, 1543, 3121, 3153, 3156, 3200, 3215, 3260
Zero-point energy: 262 kJ/mol
Entropy at 298.15 K (vibrations below 60 cm^-1 counted as 60): 337.8 J/(mol K)
Rotational constants (GHz): 7.713, 1.588, 1.552

F[N@@]1C[C@H]1[C@@H]1CO1, C4H6FNO:

Vibrational wavenumbers, cm⁻¹: 52, 166, 238, 338, 413, 535, 564, 748, 793, 849, 870, 898, 967, 1036, 1060, 1082, 1116, 1136, 1166, 1180, 1183, 1240, 1303, 1414, 1459, 1491, 1537, 3124, 3146, 3160, 3168, 3220, 3262
Zero-point energy: 263 kJ/mol
Entropy at 298.15 K (vibrations below 60 cm^-1 counted as 60): 337.4 J/(mol K)
Rotational constants (GHz): 5.461, 2.016, 1.787